Calculated bond dissociation enthalpy by substituent (isolated molecules, 298.15 K, ±0.5 kcal/mol)

substituent      molecule             product                      bond dissociation enthalpy (kcal/mol)
formyl           CC(C=O)CCN           C[CH]C=O + [CH2]CN           79.2
acetyl           CC(=O)C(C)CCN        C[CH]C(C)=O + [CH2]CN        81.6
cyano            CC(C#N)CCN           C[CH]C#N + [CH2]CN           82.6
carboxy          CC(CCN)C(=O)O        C[CH]C(=O)O + [CH2]CN        83.2
methoxycarbonyl  COC(=O)C(C)CCN       C[CH]C(=O)OC + [CH2]CN       83.3
mercapto         CC(S)CCN             C[CH]S + [CH2]CN             84.0
methyl           CC(C)CCN             C[CH]C + [CH2]CN             87.3
benzyl           CC(CCN)Cc1ccccc1     C[CH]Cc1ccccc1 + [CH2]CN     88.3
nitro            CC(CCN)[N+](=O)[O-]  C[CH][N+](=O)[O-] + [CH2]CN  88.4
bromo            CC(Br)CCN            C[CH]Br + [CH2]CN            90.0
methylsulfonyl   CC(CCN)S(C)(=O)=O    C[CH]S(C)(=O)=O + [CH2]CN    90.6
hydroxymethyl    CC(CO)CCN            C[CH]CO + [CH2]CN            90.7